## Bond lengths and angles, calculated (isolated molecules, atoms numbered as in the SMILES, hydrogens last)

### BrC/C=C\[C@H]1CO1

bond	length (Å)
Br1-C2	1.960
C2-C3	1.484
C3=C4	1.337
C4-C5	1.472
C5-C6	1.467
C6-O7	1.424
O7-C5	1.436
C2-H8	1.083
C2-H9	1.085
C3-H10	1.082
C4-H11	1.083
C5-H12	1.082
C6-H13	1.083
C6-H14	1.082

angle	value (degrees)
Br1-C2-C3	110.1
C2-C3-C4	125.7
C3-C4-C5	126.5
C4-C5-C6	120.2
C4-C5-O7	114.7
C6-C5-O7	58.7
C5-C6-O7	59.6
C6-O7-C5	61.7

### CC(C)c1ccc(C2CC2)s1

bond	length (Å)
C1-C2	1.527
C2-C3	1.528
C2-C4	1.501
C4:C5	1.365
C5:C6	1.425
C6:C7	1.365
C7-C8	1.478
C8-C9	1.503
C9-C10	1.502
C7:S11	1.728
S11:C4	1.728
C10-C8	1.508
C1-H12	1.090
C1-H13	1.089
C1-H14	1.091
C2-H15	1.093
C3-H16	1.090
C3-H17	1.089
C3-H18	1.091
C5-H19	1.081
C6-H20	1.080
C8-H21	1.082
C9-H22	1.079
C9-H23	1.079
C10-H24	1.079
C10-H25	1.080

angle	value (degrees)
C1-C2-C3	110.7
C1-C2-C4	111.9
C3-C2-C4	111.3
C2-C4-C5	128.1
C2-C4-S11	121.6
C5-C4-S11	110.3
C4-C5-C6	113.4
C5-C6-C7	113.1
C6-C7-C8	129.0
C6-C7-S11	110.4
C8-C7-S11	120.6
C7-C8-C9	119.2
C7-C8-C10	119.9
C9-C8-C10	59.8